Computed electron affinities of radicals (isolated molecules, 298.15 K, ±0.6 kcal/mol)

| radical | anion | electron affinity (kcal/mol) |
| --- | --- | --- |
| [CH2]S(=O)(=O)c1cccc(NC(=O)CBr)c1 | [CH2-]S(=O)(=O)c1cccc(NC(=O)CBr)c1 | 58.8 |
| CS(=O)(=O)c1cccc([N]C(=O)CBr)c1 | CS(=O)(=O)c1cccc([N-]C(=O)CBr)c1 | 80.1 |
| CS(=O)(=O)c1cccc(NC(=O)[CH]Br)c1 | CS(=O)(=O)c1cccc(NC(=O)[CH-]Br)c1 | 57.9 |
| [CH2]S(=O)(=O)c1cccc(NC(=O)CC(=O)O)c1 | [CH2-]S(=O)(=O)c1cccc(NC(=O)CC(=O)O)c1 | 62.1 |
| CS(=O)(=O)c1cccc([N]C(=O)CC(=O)O)c1 | CS(=O)(=O)c1cccc([N-]C(=O)CC(=O)O)c1 | 92.7 |
| CS(=O)(=O)c1cccc(NC(=O)[CH]C(=O)O)c1 | CS(=O)(=O)c1cccc(NC(=O)[CH-]C(=O)O)c1 | 78.8 |
| CS(=O)(=O)c1cccc(NC(=O)CC([O])=O)c1 | CS(=O)(=O)c1cccc(NC(=O)CC(=O)[O-])c1 | 106.7 |